Computed bond strengths (isolated molecules, 298.15 K, some bonds left out, ±0.6 kcal/mol)

**CS(=O)(=O)C(O)Cc1ccc(C(F)(F)F)cc1**

bond: radicals formed; bond dissociation enthalpy (kcal/mol)
- C-S: methyl radical ([CH3]) + O=[S](=O)C(O)Cc1ccc(C(F)(F)F)cc1; 70.7
- C-S: C[S](=O)=O + O[CH]Cc1ccc(C(F)(F)F)cc1; 68.7
- C-O: CS(=O)(=O)[CH]Cc1ccc(C(F)(F)F)cc1 + hydroxyl radical ([OH]); 96.0
- C-C: CS(=O)(=O)[CH]O + [CH2]c1ccc(C(F)(F)F)cc1; 73.5
- C-C: [CH2]C(O)S(C)(=O)=O + FC(F)(F)c1cc[c]cc1; 102.5
- C-C: CS(=O)(=O)C(O)Cc1cc[c]cc1 + F[C](F)F; 110.7
- C-F: CS(=O)(=O)C(O)Cc1ccc([C](F)F)cc1 + fluorine atom ([F]); 119.2
- C-H: [CH2]S(=O)(=O)C(O)Cc1ccc(C(F)(F)F)cc1 + hydrogen atom ([H]); 104.8
- C-H: CS(=O)(=O)[C](O)Cc1ccc(C(F)(F)F)cc1 + hydrogen atom ([H]); 91.8
- C-H: CS(=O)(=O)C(O)[CH]c1ccc(C(F)(F)F)cc1 + hydrogen atom ([H]); 88.2
- C-H: CS(=O)(=O)C(O)Cc1[c]cc(C(F)(F)F)cc1 + hydrogen atom ([H]); 113.1
- C-H: CS(=O)(=O)C(O)Cc1c[c]c(C(F)(F)F)cc1 + hydrogen atom ([H]); 114.1

**CSc1ccc(O)cc1**

- C-S: methyl radical ([CH3]) + Oc1ccc([S])cc1; 64.6
- C-S: C[S] + Oc1cc[c]cc1; 86.5
- C-O: CSc1cc[c]cc1 + hydroxyl radical ([OH]); 111.3
- C-H: [CH2]Sc1ccc(O)cc1 + hydrogen atom ([H]); 93.4
- C-H: CSc1[c]cc(O)cc1 + hydrogen atom ([H]); 112.3
- C-H: CSc1c[c]c(O)cc1 + hydrogen atom ([H]); 113.1
- O-H: CSc1ccc([O])cc1 + hydrogen atom ([H]); 83.0